Bond dissociation enthalpy by substituent, calculated (gas phase, 298.15 K, from a machine-learned potential, ±0.4 kcal/mol):

substituent	molecule	product	bond dissociation enthalpy (kcal/mol)
ethyl	CCC(C)COC	CCC(C)[CH]OC + [H]	95.2
acetoxy	COCC(C)OC(C)=O	CO[CH]C(C)OC(C)=O + [H]	94.5
carboxy	COCC(C)C(=O)O	CO[CH]C(C)C(=O)O + [H]	95.8
tert-butyl	COCC(C)C(C)(C)C	CO[CH]C(C)C(C)(C)C + [H]	94.7
nitroamino	COCC(C)N[N+](=O)[O-]	CO[CH]C(C)N[N+](=O)[O-] + [H]	96.5
methylthio	COCC(C)SC	CO[CH]C(C)SC + [H]	93.8
isopropyl	COCC(C)C(C)C	CO[CH]C(C)C(C)C + [H]	94.9
bromo	COCC(C)Br	CO[CH]C(C)Br + [H]	91.6